Calculated effects of one substituent (isolated molecules, 298.15 K, ±2 kJ/mol):

Bond dissociation enthalpy:

{"substituent": "carbamoyl", "molecule": "NC(=O)COC(=O)CON=O", "product": "[CH2]C(N)=O + [O]C(=O)CON=O", "bond_dissociation_enthalpy_kj_per_mol": 362.1}
{"substituent": "H", "molecule": "COC(=O)CON=O", "product": "[CH3] + [O]C(=O)CON=O", "bond_dissociation_enthalpy_kj_per_mol": 375.2}
{"substituent": "methoxy", "molecule": "COCOC(=O)CON=O", "product": "[CH2]OC + [O]C(=O)CON=O", "bond_dissociation_enthalpy_kj_per_mol": 381.5}
{"substituent": "ethyl", "molecule": "CCCOC(=O)CON=O", "product": "[CH2]CC + [O]C(=O)CON=O", "bond_dissociation_enthalpy_kj_per_mol": 384.8}
{"substituent": "aminomethyl", "molecule": "NCCOC(=O)CON=O", "product": "[CH2]CN + [O]C(=O)CON=O", "bond_dissociation_enthalpy_kj_per_mol": 386.7}

{"substituent": "methylthio", "molecule": "CSCC#CCN(C)C", "product": "CSCC#C[CH]N(C)C + [H]", "bond_dissociation_enthalpy_kj_per_mol": 339.3}
{"substituent": "acetyl", "molecule": "CC(=O)CC#CCN(C)C", "product": "CC(=O)CC#C[CH]N(C)C + [H]", "bond_dissociation_enthalpy_kj_per_mol": 339.6}
{"substituent": "dimethylamino", "molecule": "CN(C)CC#CCN(C)C", "product": "CN(C)[CH]C#CCN(C)C + [H]", "bond_dissociation_enthalpy_kj_per_mol": 340.1}
{"substituent": "carboxy", "molecule": "CN(C)CC#CCC(=O)O", "product": "CN(C)[CH]C#CCC(=O)O + [H]", "bond_dissociation_enthalpy_kj_per_mol": 340.3}
{"substituent": "cyclopropyl", "molecule": "CN(C)CC#CCC1CC1", "product": "CN(C)[CH]C#CCC1CC1 + [H]", "bond_dissociation_enthalpy_kj_per_mol": 342.9}

Hydrolysis of the C(=O)-O bond with O:

{"substituent": "fluoro", "molecule": "CN(C)C(O)C(=O)OCF", "product": "CN(C)C(O)C(=O)O + OCF", "reaction_enthalpy_kj_per_mol": -8.4}
{"substituent": "mercapto", "molecule": "CN(C)C(O)C(=O)OCS", "product": "CN(C)C(O)C(=O)O + OCS", "reaction_enthalpy_kj_per_mol": -2.6}
{"substituent": "methoxy", "molecule": "COCOC(=O)C(O)N(C)C", "product": "CN(C)C(O)C(=O)O + COCO", "reaction_enthalpy_kj_per_mol": -1.5}
{"substituent": "benzyl", "molecule": "CN(C)C(O)C(=O)OCCc1ccccc1", "product": "CN(C)C(O)C(=O)O + OCCc1ccccc1", "reaction_enthalpy_kj_per_mol": 10.5}
{"substituent": "vinyl", "molecule": "C=CCOC(=O)C(O)N(C)C", "product": "C=CCO + CN(C)C(O)C(=O)O", "reaction_enthalpy_kj_per_mol": 13.3}